## Conformers of CC(=O)NC(=S)CS(C)(=O)=O, calculated (gas phase, atoms numbered as in the SMILES, hydrogens last, ±0.4 kJ/mol)

conformer: shape | relative energy (kJ/mol)
1: C1-C2-N4-C5 -165°; C2-N4-C5-S6 -175°; N4-C5-C7-S8 79°; C5-C7-S8-C9 75° | 0.00
2: C1-C2-N4-C5 9°; C2-N4-C5-S6 5°; N4-C5-C7-S8 -60°; C5-C7-S8-C9 -58°; hydrogen bond N4-H···O10 2.06 Å | 2.77
3: C1-C2-N4-C5 -168°; C2-N4-C5-S6 -179°; N4-C5-C7-S8 75°; C5-C7-S8-C9 -139° | 3.09
4: C1-C2-N4-C5 -170°; C2-N4-C5-S6 -179°; N4-C5-C7-S8 76°; C5-C7-S8-C9 -140° | 3.14